Calculated isomers (gas phase, 298.15 K)

**C5H8O2S2 (±0.008 eV)**

{"isomer": "C[S@@](=O)CC(=O)/C=C/S", "delta_h_relative_to_the_lowest_isomer_listed_ev": 0.044}
{"isomer": "C[S@@](=O)CC(=O)/C=C\\S", "delta_h_relative_to_the_lowest_isomer_listed_ev": 0.000}

**C15H11NO (±0.03 eV)**

{"isomer": "N#Cc1ccc(/C=C\\Oc2ccccc2)cc1", "delta_h_relative_to_the_lowest_isomer_listed_ev": 1.227}
{"isomer": "C(=C\\c1ccc2cnccc2c1)/c1ccoc1", "delta_h_relative_to_the_lowest_isomer_listed_ev": 1.158}
{"isomer": "c1ccc(-c2cccnc2-c2ccco2)cc1", "delta_h_relative_to_the_lowest_isomer_listed_ev": 0.883}
{"isomer": "C(=C\\c1ccc2ocnc2c1)/c1ccccc1", "delta_h_relative_to_the_lowest_isomer_listed_ev": 0.664}
{"isomer": "O=Cc1ccc2c(-c3ccccc3)c[nH]c2c1", "delta_h_relative_to_the_lowest_isomer_listed_ev": 0.028}
{"isomer": "O=Cc1c[nH]c2cc(-c3ccccc3)ccc12", "delta_h_relative_to_the_lowest_isomer_listed_ev": 0.000}

**C18H18 (±0.012 eV)**

{"isomer": "C=CC/C=C\\c1cccc(-c2ccc(C)cc2)c1", "delta_h_relative_to_the_lowest_isomer_listed_ev": 0.037}
{"isomer": "C=CC/C=C/c1cccc(-c2ccc(C)cc2)c1", "delta_h_relative_to_the_lowest_isomer_listed_ev": 0.000}

**C10H12NO2P (±0.01 eV)**

{"isomer": "CP(C)c1cccc(/C=C\\[N+](=O)[O-])c1", "delta_h_relative_to_the_lowest_isomer_listed_ev": 0.219}
{"isomer": "CP(C)c1cccc(/C=C/[N+](=O)[O-])c1", "delta_h_relative_to_the_lowest_isomer_listed_ev": 0.000}

**C5H9F3NP (±0.009 eV)**

{"isomer": "CP(C)[N@@]1C[C@H]1C(F)(F)F", "delta_h_relative_to_the_lowest_isomer_listed_ev": 0.179}
{"isomer": "CP(C)[N@@]1C[C@@H]1C(F)(F)F", "delta_h_relative_to_the_lowest_isomer_listed_ev": 0.000}

**C12H15NO2 (±0.011 eV)**

{"isomer": "C=C(CO/C=C/CO)c1ccc(N)cc1", "delta_h_relative_to_the_lowest_isomer_listed_ev": 0.086}
{"isomer": "C=C(CO/C=C\\CO)c1ccc(N)cc1", "delta_h_relative_to_the_lowest_isomer_listed_ev": 0.000}